# Geometry and vibrations of C[C@@H]1CCC[C@@H]2SCC[C@@H](C[C@@H]3CCCCC[C@H]3F)[C@H]2CS1, C19H33FS2, computed (isolated molecules, Å, at the energy minimum)

Frequencies (harmonic, cm-1): 30, 32, 49, 67, 78, 102, 105, 120, 141, 156, 184, 197, 211, 219, 245, 247, 257, 274, 290, 297, 315, 321, 342, 354, 362, 371, 380, 396, 424, 459, 470, 503, 510, 533, 584, 627, 648, 676, 702, 738, 750, 768, 782, 790, 829, 832, 841, 854, 870, 886, 903, 916, 930, 956, 960, 974, 979, 983, 996, 1010, 1029, 1045, 1052, 1063, 1068, 1078, 1087, 1102, 1107, 1111, 1121, 1132, 1143, 1153, 1162, 1172, 1185, 1196, 1213, 1226, 1233, 1237, 1242, 1250, 1254, 1266, 1272, 1289, 1293, 1310, 1315, 1322, 1326, 1335, 1339, 1347, 1363, 1368, 1368, 1374, 1382, 1391, 1392, 1393, 1395, 1398, 1403, 1408, 1411, 1413, 1422, 1427, 1466, 1474, 1482, 1482, 1488, 1492, 1493, 1497, 1498, 1502, 1505, 1509, 1517, 1520, 3012, 3013, 3019, 3024, 3026, 3027, 3029, 3030, 3031, 3034, 3034, 3036, 3038, 3040, 3041, 3042, 3046, 3048, 3054, 3061, 3062, 3073, 3076, 3077, 3078, 3081, 3085, 3097, 3099, 3101, 3104, 3107, 3129
Zero-point energy: 311.6 kcal/mol
Entropy at 298.15 K (vibrations below 60 cm^-1 counted as 60): 646.3 J/(mol K)
Rotational constants (GHz): 0.326, 0.140, 0.114

55
C19H33FS2
H 0.272 -2.098 1.465
C -0.144 -2.440 2.415
H -1.221 1.594 2.960
C -1.177 -1.424 2.907
H 0.599 0.339 1.894
H 4.358 0.196 -4.655
H 1.765 -0.425 0.196
C -2.109 -3.985 1.747
C -0.670 -3.870 2.252
C -0.671 2.027 2.122
H 1.000 -0.128 -1.351
C 2.323 1.715 -3.730
H 2.424 -0.348 -3.146
C -1.145 -0.056 0.727
C 3.014 0.562 -3.013
H 1.536 2.144 0.596
H 0.382 3.891 -2.303
C -0.081 0.912 1.256
C -1.590 2.958 1.350
H -1.828 0.473 0.058
H -3.436 -1.130 0.272
H -3.293 -3.459 0.031
C -2.992 -1.671 1.111
H 2.289 1.447 -4.791
C -1.995 -0.749 1.799
C 1.571 0.345 -0.553
H 2.949 2.608 -3.654
H -0.654 -0.811 0.107
S -0.728 3.792 0.001
H -0.609 -4.387 3.212
C -2.489 -3.021 0.622
H -1.864 -1.897 3.612
C 0.832 2.942 -2.007
H -2.458 2.427 0.958
S 3.207 0.786 -1.216
H -1.961 3.756 1.993
C 0.002 2.362 -0.855
C 0.797 1.489 0.122
H -2.807 -3.834 2.570
H 5.041 1.211 -3.385
H 0.149 2.614 2.542
H 0.373 2.521 -4.066
H -1.651 -2.863 -0.062
H 1.831 3.173 -1.639
F -4.047 -1.913 2.003
H -2.270 -5.008 1.404
H -0.821 1.784 -1.282
H -0.003 -4.407 1.574
H 0.699 -2.463 3.108
H -0.668 -0.640 3.469
H -2.617 0.015 2.276
C 4.412 0.341 -3.576
C 0.909 2.034 -3.251
H 4.886 -0.528 -3.126
H 0.374 1.098 -3.073